## Bond dissociation enthalpies (computed, gas phase, 298.15 K, from a machine-learned potential, ±2 kJ/mol)

### CC(C)(C)C1COC(C(F)(F)F)C1

| bond | radicals formed | bond dissociation enthalpy (kJ/mol) |
| --- | --- | --- |
| C-F | CC(C)(C)C1COC([C](F)F)C1 + fluorine atom, [F] | 534 |
| C-H | [CH2]C(C)(C)C1COC(C(F)(F)F)C1 + hydrogen atom, [H] | 426 |
| C-H | CC(C)(C)C1[CH]C(C(F)(F)F)OC1 + hydrogen atom, [H] | 411 |
| C-H | CC(C)(C)[C]1COC(C(F)(F)F)C1 + hydrogen atom, [H] | 402 |
| C-C | CC(C)(C)C1C[CH]OC1 + F[C](F)F | 398 |
| C-H | CC(C)(C)C1CO[C](C(F)(F)F)C1 + hydrogen atom, [H] | 395 |
| C-H | CC(C)(C)C1[CH]OC(C(F)(F)F)C1 + hydrogen atom, [H] | 394 |
| C-C | methyl radical, [CH3] + C[C](C)C1COC(C(F)(F)F)C1 | 362 |
| C-C | tert-butyl radical, C[C](C)C + FC(F)(F)C1C[CH]CO1 | 352 |

### CC(C)(C)C1CC1C=CCC(=O)O

| bond | radicals formed | bond dissociation enthalpy (kJ/mol) |
| --- | --- | --- |
| C-C | CC(C)(C)C1[CH]C1 + [CH]=CCC(=O)O | 465 |
| C-H | CC(C)(C)C1CC1C=[C]CC(=O)O + hydrogen atom, [H] | 463 |
| C-H | CC(C)(C)C1[CH]C1C=CCC(=O)O + hydrogen atom, [H] | 462 |
| C-O | CC(C)(C)C1CC1C=CC[C]=O + hydroxyl radical, [OH] | 457 |
| O-H | CC(C)(C)C1CC1C=CCC([O])=O + hydrogen atom, [H] | 457 |
| C-H | CC(C)(C)C1CC1[C]=CCC(=O)O + hydrogen atom, [H] | 449 |
| C-H | CC(C)(C)[C]1CC1C=CCC(=O)O + hydrogen atom, [H] | 445 |
| C-H | [CH2]C(C)(C)C1CC1C=CCC(=O)O + hydrogen atom, [H] | 432 |
| C-C | [CH]=CC1CC1C(C)(C)C + [CH2]C(=O)O | 410 |
| C-C | tert-butyl radical, C[C](C)C + O=C(O)CC=CC1[CH]C1 | 401 |
| C-H | CC(C)(C)C1C[C]1C=CCC(=O)O + hydrogen atom, [H] | 397 |
| C-C | methyl radical, [CH3] + C[C](C)C1CC1C=CCC(=O)O | 360 |
| C-H | CC(C)(C)C1CC1C=C[CH]C(=O)O + hydrogen atom, [H] | 330 |
| C-C | [CH2]C=CC1CC1C(C)(C)C + O=[C]O | 325 |

### N#CC1CCC([N+](=O)[O-])CC1

| bond | radicals formed | bond dissociation enthalpy (kJ/mol) |
| --- | --- | --- |
| C-C | [C]#N + O=[N+]([O-])C1CC[CH]CC1 | 499 |
| C-H | N#CC1[CH]CC([N+](=O)[O-])CC1 + hydrogen atom, [H] | 420 |
| C-H | N#CC1C[CH]C([N+](=O)[O-])CC1 + hydrogen atom, [H] | 415 |
| C-H | N#CC1CC[C]([N+](=O)[O-])CC1 + hydrogen atom, [H] | 394 |
| C-H | N#C[C]1CCC([N+](=O)[O-])CC1 + hydrogen atom, [H] | 382 |
| C-N | N#CC1CC[CH]CC1 + O=[N+][O-] | 257 |

### O=C1CCC1CCl

| bond | radicals formed | bond dissociation enthalpy (kJ/mol) |
| --- | --- | --- |
| C-H | O=C1C[CH]C1CCl + hydrogen atom, [H] | 424 |
| C-H | O=C1CCC1[CH]Cl + hydrogen atom, [H] | 405 |
| C-H | O=C1[CH]CC1CCl + hydrogen atom, [H] | 391 |
| C-H | O=C1CC[C]1CCl + hydrogen atom, [H] | 381 |
| C-Cl | [CH2]C1CCC1=O + chlorine atom, [Cl] | 349 |
| C-C | O=C1[CH]CC1 + [CH2]Cl | 343 |